# Geometry, calculated (gas phase, Å, at the energy minimum)

41
C16H20N2O2S
H -0.432 -1.345 1.515
H -4.304 -3.314 -0.479
H -6.103 -1.800 0.299
H -0.833 2.097 -2.530
H -0.847 1.901 -0.210
O 1.393 1.382 0.495
H 3.308 1.294 1.265
H 2.855 -2.742 0.661
H -5.515 0.315 1.444
O -0.334 1.373 -2.151
C -4.736 -0.349 1.097
C -5.067 -1.536 0.454
H 1.501 -0.868 1.751
C 3.364 1.983 -0.772
N 2.474 4.299 1.662
C -2.379 -0.854 0.859
C -0.216 -0.148 -0.269
C -0.919 1.051 -0.892
N 1.960 -0.854 0.850
H -0.316 -0.996 -0.953
H 3.919 0.551 -2.300
S 2.242 -1.907 -1.535
C 2.704 1.912 0.595
C -2.724 -2.045 0.219
C 2.557 3.242 1.201
C -4.055 -2.386 0.016
H -1.972 0.797 -1.026
H -1.941 -2.712 -0.123
H -3.147 0.913 1.799
H 2.750 2.607 -1.423
H 4.127 -0.018 -0.651
C 2.102 -0.106 -1.364
C 3.474 0.562 -1.305
H 4.348 2.443 -0.681
C 2.015 -2.180 0.260
C -0.929 -0.493 1.049
C -3.400 -0.013 1.298
H 1.520 0.270 -2.199
H -0.843 0.352 1.736
H 1.097 -2.760 0.396
C 1.303 0.080 -0.057

Structure: N#C[C@@H]1CC[C@H]2SCN[C@@]2([C@H](CO)Cc2ccccc2)O1